Relaxed molecules: calculated positions (Å); atoms in no particular order

C1: at (-0.685, -0.383, -0.847)
C2: at (1.321, 1.036, -1.061)
N3: at (0.398, 0.307, -0.328)
H4: at (-0.913, -0.900, 2.405)
H5: at (-0.862, -0.384, -1.906)
C6: at (-1.347, -0.955, 0.198)
O7: at (1.287, 1.157, -2.255)
H8: at (1.183, 0.630, 1.640)
H9: at (2.088, 1.494, -0.421)
H10: at (-2.234, -1.559, 0.121)
C11: at (-0.651, -0.609, 1.402)
C12: at (0.413, 0.164, 1.051)

Bonds of each atom but hydrogen, with their lengths:
C1: N3 1.385, H5 1.074, C6 1.363
C2: N3 1.386, O7 1.201, H9 1.099
N3: C1 1.385, C2 1.386, C12 1.386
C6: C1 1.363, H10 1.076, C11 1.433
O7: C2 1.201
C11: H4 1.077, C6 1.433, C12 1.361
C12: N3 1.386, H8 1.076, C11 1.361

Double bond: C2=O7
Aromatic bonds: C1:N3, C1:C6, N3:C12, C6:C11, C11:C12

SMILES: O=Cn1cccc1

Atoms in the order of the SMILES: O7, C2, N3, C12, C11, C6, C1

---

H1: at (2.850, -1.139, 0.116)
H2: at (-3.767, -0.767, -2.064)
C3: at (-1.128, -1.486, 0.415)
O4: at (-2.972, -3.029, -0.528)
C5: at (-3.124, -0.528, -1.220)
H6: at (3.124, -1.013, 1.914)
C7: at (0.721, 2.472, -0.224)
O8: at (-0.577, 1.898, -0.272)
O9: at (-1.270, -2.111, -2.096)
H10: at (0.670, -0.756, 2.276)
S11: at (-2.120, -1.957, -0.951)
C12: at (1.893, 0.621, 1.038)
H13: at (2.786, 1.956, -0.349)
H14: at (0.822, 3.114, 0.658)
H15: at (-1.604, -1.541, 1.385)
C16: at (1.032, -0.622, 1.266)
H17: at (-3.723, -0.343, -0.332)
H18: at (-0.653, 1.276, 0.455)
H19: at (0.795, 3.104, -1.106)
C20: at (1.833, 1.435, -0.231)
H21: at (0.492, -1.090, -0.812)
C22: at (2.525, -0.730, 1.063)
H23: at (-2.478, 0.317, -1.445)
C24: at (0.129, -1.087, 0.210)
H25: at (2.028, 1.212, 1.934)
H26: at (1.716, 0.790, -1.103)

Bonds of each atom but hydrogen, with their lengths:
C3: S11 1.753, H15 1.082, C24 1.335
O4: S11 1.433
C5: H2 1.088, S11 1.767, H17 1.087, H23 1.087
C7: O8 1.420, H14 1.096, H19 1.088, C20 1.521
O8: C7 1.420, H18 0.960
O9: S11 1.434
S11: C3 1.753, O4 1.433, C5 1.767, O9 1.434
C12: C16 1.529, C20 1.509, C22 1.492, H25 1.082
C16: H10 1.081, C12 1.529, C22 1.511, C24 1.465
C20: C7 1.521, C12 1.509, H13 1.093, H26 1.091
C22: H1 1.082, H6 1.078, C12 1.492, C16 1.511
C24: C3 1.335, C16 1.465, H21 1.085

Double bonds: C3=C24, O4=S11, O9=S11

C3=C24 E: S11 and C16 on opposite sides

SMILES: CS(=O)(=O)/C=C/[C@H]1C[C@H]1CCO

Atoms in the order of the SMILES: C5, S11, O9, O4, C3, C24, C16, C22, C12, C20, C7, O8